## Conformers (calculated, isolated molecules, atoms numbered as in the SMILES, hydrogens last, ±0.004 eV)

### O=C/C=C/C=C/C=O

conformer,shape,energy above the lowest (eV)
1,O1-C2-C3-C4 -180°; C3-C4-C5-C6 180°; C5-C6-C7-O8 179°,0.000
2,O1-C2-C3-C4 -179°; C3-C4-C5-C6 -19°; C5-C6-C7-O8 -180°,0.125
3,O1-C2-C3-C4 -1°; C3-C4-C5-C6 180°; C5-C6-C7-O8 0°,0.134
4,O1-C2-C3-C4 0°; C3-C4-C5-C6 -23°; C5-C6-C7-O8 -179°,0.194
5,O1-C2-C3-C4 0°; C3-C4-C5-C6 -27°; C5-C6-C7-O8 0°,0.277

14
O=C/C=C/C=C/C=O conformer 1, 0.000 eV
O -1.68 1.72 -3.41
C -1.61 1.46 -2.23
C -0.53 0.65 -1.64
C -0.52 0.39 -0.32
C 0.51 -0.39 0.33
C 0.53 -0.65 1.64
C 1.61 -1.46 2.23
O 1.69 -1.72 3.41
H -2.36 1.83 -1.52
H 0.23 0.28 -2.31
H -1.31 0.79 0.30
H 1.30 -0.79 -0.30
H -0.23 -0.28 2.32
H 2.36 -1.83 1.51

14
O=C/C=C/C=C/C=O conformer 2, 0.125 eV
O -2.18 1.04 3.09
C -1.94 1.21 1.92
C -0.96 0.42 1.16
C -0.74 0.68 -0.14
C 0.21 -0.03 -0.99
C 1.24 -0.77 -0.56
C 2.12 -1.43 -1.53
O 3.07 -2.12 -1.22
H -2.45 2.00 1.34
H -0.46 -0.38 1.70
H -1.32 1.47 -0.60
H 0.07 0.08 -2.06
H 1.48 -0.89 0.49
H 1.86 -1.27 -2.59

14
O=C/C=C/C=C/C=O conformer 3, 0.134 eV
O 1.11 1.41 -3.09
C 1.90 0.97 -2.28
C 1.51 0.37 -0.99
C 0.22 0.29 -0.63
C -0.22 -0.29 0.62
C -1.51 -0.37 0.99
C -1.90 -0.97 2.28
O -1.11 -1.42 3.08
H 2.99 1.01 -2.48
H 2.29 0.00 -0.34
H -0.53 0.67 -1.31
H 0.53 -0.68 1.30
H -2.29 0.00 0.34
H -2.98 -1.00 2.49

14
O=C/C=C/C=C/C=O conformer 4, 0.194 eV
O 2.60 -2.49 -0.65
C 1.73 -2.43 0.19
C 0.79 -1.30 0.34
C 0.86 -0.24 -0.48
C -0.02 0.92 -0.42
C -1.25 0.95 0.12
C -2.02 2.19 0.13
O -3.12 2.29 0.62
H 1.60 -3.26 0.91
H 0.07 -1.35 1.15
H 1.64 -0.24 -1.24
H 0.35 1.83 -0.88
H -1.71 0.07 0.55
H -1.53 3.06 -0.34

### O=C/C=C\C=C/C=O

conformer,shape,energy above the lowest (eV)
1,O1-C2-C3-C4 179°; C3-C4-C5-C6 -180°; C5-C6-C7-O8 179°,0.000
2,O1-C2-C3-C4 7°; C3-C4-C5-C6 -176°; C5-C6-C7-O8 6°,0.022
3,O1-C2-C3-C4 175°; C3-C4-C5-C6 -53°; C5-C6-C7-O8 176°,0.101
4,O1-C2-C3-C4 179°; C3-C4-C5-C6 -55°; C5-C6-C7-O8 25°,0.193

14
O=C/C=C\C=C/C=O conformer 1, 0.000 eV
O 2.04 0.45 -3.26
C 1.53 0.11 -2.22
C 0.52 0.93 -1.54
C -0.10 0.61 -0.38
C 0.11 -0.60 0.39
C -0.52 -0.93 1.54
C -1.53 -0.11 2.22
O -2.06 -0.47 3.25
H 1.82 -0.85 -1.75
H 0.28 1.86 -2.04
H -0.83 1.32 -0.00
H 0.83 -1.31 0.00
H -0.29 -1.86 2.03
H -1.80 0.86 1.77

14
O=C/C=C\C=C/C=O conformer 2, 0.022 eV
O -2.06 1.57 1.28
C -2.33 0.38 1.35
C -1.56 -0.71 0.74
C -0.36 -0.62 0.12
C 0.40 0.60 -0.04
C 1.57 0.71 -0.71
C 2.28 -0.36 -1.43
O 1.87 -1.49 -1.62
H -3.22 0.05 1.91
H -2.02 -1.69 0.82
H 0.08 -1.52 -0.29
H 0.00 1.49 0.44
H 2.06 1.67 -0.73
H 3.27 -0.07 -1.82

14
O=C/C=C\C=C/C=O conformer 3, 0.101 eV
O -2.80 1.09 -0.42
C -1.83 0.43 -0.13
C -1.12 -0.39 -1.13
C 0.01 -1.08 -0.90
C 0.79 -1.10 0.35
C 1.28 -0.04 1.02
C 1.17 1.36 0.58
O 1.56 2.28 1.27
H -1.46 0.38 0.90
H -1.60 -0.45 -2.10
H 0.38 -1.73 -1.68
H 1.04 -2.09 0.72
H 1.84 -0.20 1.93
H 0.74 1.53 -0.42

14
O=C/C=C\C=C/C=O conformer 4, 0.193 eV
O 1.54 -2.44 -1.11
C 1.06 -1.36 -0.86
C -0.27 -0.96 -1.35
C -0.85 0.22 -1.09
C -0.34 1.30 -0.23
C 0.03 1.25 1.07
C -0.04 0.08 1.96
O -0.04 -1.08 1.62
H 1.63 -0.60 -0.30
H -0.75 -1.66 -2.01
H -1.77 0.46 -1.60
H -0.36 2.28 -0.68
H 0.30 2.18 1.55
H -0.11 0.34 3.03

### O=C/C=C/C=C/CCl

conformer,shape,energy above the lowest (eV)
1,O1-C2-C3-C4 180°; C3-C4-C5-C6 179°; C5-C6-C7-Cl8 -118°,0.000
2,O1-C2-C3-C4 -180°; C3-C4-C5-C6 -180°; C5-C6-C7-Cl8 0°,0.019
3,O1-C2-C3-C4 0°; C3-C4-C5-C6 -180°; C5-C6-C7-Cl8 0°,0.090
4,O1-C2-C3-C4 -179°; C3-C4-C5-C6 -26°; C5-C6-C7-Cl8 117°,0.128
5,O1-C2-C3-C4 178°; C3-C4-C5-C6 26°; C5-C6-C7-Cl8 118°,0.130

15
O=C/C=C/C=C/CCl conformer 1, 0.000 eV
O -0.93 3.82 2.02
C -1.16 2.71 1.60
C -0.17 1.87 0.92
C -0.49 0.65 0.48
C 0.43 -0.24 -0.21
C 0.08 -1.47 -0.62
C 1.02 -2.39 -1.31
Cl 0.43 -2.77 -2.96
H -2.16 2.25 1.71
H 0.83 2.29 0.79
H -1.50 0.28 0.64
H 1.43 0.12 -0.38
H -0.93 -1.83 -0.46
H 2.01 -1.94 -1.42
H 1.11 -3.34 -0.79

15
O=C/C=C/C=C/CCl conformer 2, 0.019 eV
O -0.95 -3.31 2.75
C -1.19 -2.40 1.99
C -0.17 -1.59 1.32
C -0.53 -0.60 0.49
C 0.41 0.25 -0.21
C 0.02 1.24 -1.02
C 0.90 2.16 -1.79
Cl 2.64 1.85 -1.58
H -2.24 -2.12 1.76
H 0.86 -1.84 1.52
H -1.59 -0.40 0.34
H 1.47 0.06 -0.07
H -1.04 1.42 -1.16
H 0.70 2.08 -2.86
H 0.73 3.19 -1.49

15
O=C/C=C/C=C/CCl conformer 3, 0.090 eV
O -1.11 0.38 -3.59
C -1.53 1.15 -2.75
C -1.17 1.09 -1.32
C -0.32 0.16 -0.86
C 0.08 0.04 0.53
C 0.94 -0.90 0.93
C 1.43 -1.13 2.32
Cl 0.76 -0.01 3.53
H -2.23 1.95 -3.03
H -1.62 1.82 -0.66
H 0.09 -0.55 -1.57
H -0.33 0.74 1.24
H 1.34 -1.59 0.20
H 1.17 -2.13 2.66
H 2.51 -1.03 2.36

15
O=C/C=C/C=C/CCl conformer 4, 0.128 eV
O 3.82 -1.57 0.20
C 2.74 -1.60 -0.36
C 1.65 -0.66 -0.11
C 0.49 -0.78 -0.77
C -0.68 0.07 -0.60
C -0.97 0.74 0.51
C -2.18 1.61 0.64
Cl -3.27 0.98 1.92
H 2.53 -2.38 -1.12
H 1.84 0.13 0.60
H 0.41 -1.58 -1.51
H -1.37 0.11 -1.44
H -0.34 0.66 1.39
H -2.75 1.63 -0.28
H -1.92 2.62 0.94

### O=C/C=C\C=C/CCl

conformer,shape,energy above the lowest (eV)
1,O1-C2-C3-C4 179°; C3-C4-C5-C6 -177°; C5-C6-C7-Cl8 -113°,0.000
2,O1-C2-C3-C4 172°; C3-C4-C5-C6 -52°; C5-C6-C7-Cl8 -126°,0.078
3,O1-C2-C3-C4 -177°; C3-C4-C5-C6 59°; C5-C6-C7-Cl8 -119°,0.089

15
O=C/C=C\C=C/CCl conformer 1, 0.000 eV
O 0.96 3.39 2.08
C 0.87 2.29 1.57
C -0.24 1.92 0.68
C -0.38 0.72 0.07
C 0.51 -0.42 0.19
C 0.38 -1.58 -0.48
C -0.67 -1.90 -1.48
Cl -1.76 -3.18 -0.84
H 1.64 1.53 1.77
H -0.97 2.70 0.52
H -1.25 0.60 -0.56
H 1.34 -0.34 0.88
H 1.09 -2.37 -0.28
H -1.30 -1.06 -1.74
H -0.23 -2.30 -2.39

15
O=C/C=C\C=C/CCl conformer 2, 0.078 eV
O -1.45 0.65 2.61
C -1.15 0.65 1.44
C -0.11 1.53 0.89
C 0.35 1.44 -0.37
C 0.01 0.42 -1.37
C 0.08 -0.91 -1.21
C 0.53 -1.62 0.02
Cl 1.85 -2.76 -0.40
H -1.66 -0.01 0.72
H 0.25 2.31 1.55
H 1.04 2.21 -0.72
H -0.25 0.79 -2.35
H -0.16 -1.55 -2.05
H -0.26 -2.22 0.46
H 0.93 -0.94 0.77

15
O=C/C=C\C=C/CCl conformer 3, 0.089 eV
O -1.70 2.51 -0.66
C -0.82 1.76 -0.30
C 0.21 1.26 -1.23
C 1.17 0.38 -0.90
C 1.34 -0.30 0.40
C 0.46 -1.11 1.01
C -0.87 -1.49 0.48
Cl -2.17 -0.93 1.59
H -0.74 1.44 0.75
H 0.19 1.69 -2.22
H 1.93 0.16 -1.64
H 2.31 -0.18 0.86
H 0.74 -1.56 1.95
H -1.08 -1.06 -0.50
H -0.98 -2.57 0.43